Tautomers, calculated (gas phase, 298.15 K, ±1.4 to 4 kJ/mol)

tautomer A	tautomer B	ΔH (A to B) (kJ/mol)	ΔG (A to B) (kJ/mol)
C=CCOC(O)=C(O)OC	C=CCOC(=O)C(O)OC	-130	-127
C=CCOC(O)C(=O)OC	C=CCOC(=O)C(O)OC	3	2
N=C1NN(C#CC2=CN=CNC2=CCO)NC1=CN=O	Nc1nn(C#Cc2cncnc2CCO)nc1C=NO	-297	-295
NC1=NN(C#CC2=CN=CNC2=CCO)NC1=CN=O	Nc1nn(C#Cc2cncnc2CCO)nc1C=NO	-222	-222
N=c1[nH]n(C#CC2=CNC=NC2=CCO)nc1CN=O	Nc1nn(C#Cc2cncnc2CCO)nc1C=NO	-276	-270
N=c1[nH]n(C#Cc2cncnc2CCO)nc1C=NO	Nc1nn(C#Cc2cncnc2CCO)nc1C=NO	-133	-133
O=C(N=c1[nH]cn[nH]1)NC1SCCOC2NCCC21	O=C(Nc1ncn[nH]1)NC1SCCOC2NCCC21	-24	-25
OC(=NC1SCCOC2NCCC21)Nc1ncn[nH]1	O=C(Nc1ncn[nH]1)NC1SCCOC2NCCC21	-72	-72
OC(=Nc1nnc[nH]1)NC1SCCOC2NCCC21	O=C(Nc1ncn[nH]1)NC1SCCOC2NCCC21	-62	-62
OC(=NC1SCCOC2NCCC21)Nc1nnc[nH]1	O=C(Nc1ncn[nH]1)NC1SCCOC2NCCC21	-104	-105
Oc1ccccc1-c1ccc(Cl)cc1	O=C1C=CC=CC1c1ccc(Cl)cc1	94	92
O=C1CC=CC=C1c1ccc(Cl)cc1	O=C1C=CC=CC1c1ccc(Cl)cc1	15	17
C=C(O)C(C)(C)C	CC(=O)C(C)(C)C	-47	-50
N#CCNC(O)=C(N)O	N#CCNC(=O)C(N)O	-111	-109
N#CCN=C(O)C(N)O	N#CCNC(=O)C(N)O	-48	-50
N#CCNC(O)C(=N)O	N#CCNC(=O)C(N)O	-54	-57
N#CCNC(O)C(N)=O	N#CCNC(=O)C(N)O	-1	-1